Conformers of C[C@@]1(F)[C@@H](O)CC[C@H](C(=O)O)[C@H](NN)N1C#N, computed (gas phase, atoms numbered as in the SMILES, hydrogens last, ±0.4 kJ/mol)

conformer	shape	ΔE (kJ/mol)
1	C2-C4-O5-H22 -66°; C7-C8-C9-O10 -101°; C8-C9-O11-H28 -178°; C8-C12-N13-N14 168°; C12-N13-N14-H31 -37°; hydrogen bond N13-H···O10 2.22 Å	0.00
2	C2-C4-O5-H22 -61°; C7-C8-C9-O10 176°; C8-C9-O11-H28 -180°; C8-C12-N13-N14 177°; C12-N13-N14-H31 41°	12.95
3	C2-C4-O5-H22 -62°; C7-C8-C9-O10 93°; C8-C9-O11-H28 178°; C8-C12-N13-N14 164°; C12-N13-N14-H31 137°	19.54
4	C2-C4-O5-H22 -64°; C7-C8-C9-O10 79°; C8-C9-O11-H28 0°; C8-C12-N13-N14 79°; C12-N13-N14-H31 -155°	24.28
5	C2-C4-O5-H22 40°; C7-C8-C9-O10 2°; C8-C9-O11-H28 -180°; C8-C12-N13-N14 172°; C12-N13-N14-H31 -78°; hydrogen bond O5-H···N15 2.21 Å	24.96